**Bond dissociation enthalpies of CP(C)CCOC=O, calculated (gas phase, 298.15 K, machine-learned potential, ±0.02 eV)**

bond: radicals formed; bond dissociation enthalpy (eV)
C-O: CP(C)CC[O] + [CH]=O; 4.347
C-H: CP(C)CCO[C]=O + [H]; 4.289
C-H: [CH2]P(C)CCOC=O + [H]; 4.236
C-H: CP(C)C[CH]OC=O + [H]; 4.208
C-H: CP(C)[CH]COC=O + [H]; 4.162
C-O: [CH2]CP(C)C + [O]C=O; 3.929
C-C: [CH2]P(C)C + [CH2]OC=O; 3.664
C-P: [CH3] + C[P]CCOC=O; 3.234
C-P: C[P]C + [CH2]COC=O; 3.196